Calculated positions (nm), a molecule relaxed and distorted. Atoms in the order of the SMILES, hydrogens last

COc1ccc(/C=C(/CCO)C2CC2)cc1

Relaxed:
C1: at (0.5144, 0.0982, 0.0988)
O2: at (0.4683, 0.0371, -0.0201)
C3: at (0.3360, 0.0064, -0.0262)
C4: at (0.2447, 0.0305, 0.0760)
C5: at (0.1110, -0.0045, 0.0587)
C6: at (0.0656, -0.0632, -0.0591)
C7: at (-0.0742, -0.1031, -0.0809)
C8: at (-0.1867, -0.0428, -0.0381)
C9: at (-0.3202, -0.1086, -0.0611)
C10: at (-0.3726, -0.1719, 0.0675)
O11: at (-0.2884, -0.2760, 0.1135)
C12: at (-0.1906, 0.0860, 0.0371)
C13: at (-0.1108, 0.2047, -0.0081)
C14: at (-0.2598, 0.2039, -0.0268)
C15: at (0.1601, -0.0893, -0.1593)
C16: at (0.2930, -0.0544, -0.1443)
H17: at (0.4646, 0.1937, 0.1158)
H18: at (0.6207, 0.1148, 0.0846)
H19: at (0.4989, 0.0333, 0.1851)
H20: at (0.2758, 0.0753, 0.1692)
H21: at (0.0416, 0.0136, 0.1395)
H22: at (-0.0869, -0.1923, -0.1416)
H23: at (-0.3929, -0.0348, -0.0956)
H24: at (-0.3114, -0.1864, -0.1370)
H25: at (-0.4700, -0.2171, 0.0500)
H26: at (-0.3846, -0.0951, 0.1446)
H27: at (-0.1977, -0.2447, 0.1066)
H28: at (-0.2057, 0.0775, 0.1442)
H29: at (-0.0496, 0.1918, -0.0960)
H30: at (-0.0689, 0.2695, 0.0674)
H31: at (-0.3201, 0.2678, 0.0361)
H32: at (-0.2968, 0.1906, -0.1274)
H33: at (0.1280, -0.1371, -0.2510)
H34: at (0.3655, -0.0736, -0.2220)

803.9 kJ/mol higher:
C1: at (0.5128, 0.0938, 0.0950)
O2: at (0.4659, 0.0276, -0.0101)
C3: at (0.3377, 0.0074, -0.0140)
C4: at (0.2544, 0.0295, 0.0755)
C5: at (0.1268, 0.0004, 0.0586)
C6: at (0.0678, -0.0715, -0.0585)
C7: at (-0.0780, -0.1157, -0.0730)
C8: at (-0.1888, -0.0354, -0.0397)
C9: at (-0.3300, -0.1021, -0.0793)
C10: at (-0.3740, -0.1737, 0.0457)
O11: at (-0.3035, -0.2826, 0.1044)
C12: at (-0.1971, 0.0842, 0.0363)
C13: at (-0.1121, 0.2031, -0.0250)
C14: at (-0.2558, 0.1957, -0.0214)
C15: at (0.1578, -0.0977, -0.1656)
C16: at (0.2755, -0.0429, -0.1335)
H17: at (0.4660, 0.1869, 0.1089)
H18: at (0.6202, 0.1158, 0.1069)
H19: at (0.4954, 0.0407, 0.1792)
H20: at (0.2696, 0.0866, 0.1636)
H21: at (0.0340, 0.0198, 0.1309)
H22: at (-0.0898, -0.1922, -0.1405)
H23: at (-0.3885, -0.0249, -0.0930)
H24: at (-0.3167, -0.1809, -0.1379)
H25: at (-0.4762, -0.2342, 0.0572)
H26: at (-0.3909, -0.0924, 0.1440)
H27: at (-0.2047, -0.2480, 0.1074)
H28: at (-0.2049, 0.0710, 0.1511)
H29: at (-0.0601, 0.1907, -0.0995)
H30: at (-0.0754, 0.2743, 0.0686)
H31: at (-0.3240, 0.2644, 0.0263)
H32: at (-0.2856, 0.1948, -0.1148)
H33: at (0.1310, -0.1436, -0.2487)
H34: at (0.3746, -0.0690, -0.2251)